Electron affinities of radicals, computed (isolated molecules, 298.15 K, machine-learned potential, ±2 kJ/mol)

radical: anion, electron affinity (kJ/mol)
CC(=O)OC1CC([NH])CCC1=O: CC(=O)OC1CC([NH-])CCC1=O, 145
CC(=O)O[C]1CC(N)CCC1=O: CC(=O)O[C-]1CC(N)CCC1=O, 179
CC(=O)OC1CC(N)C[CH]C1=O: CC(=O)OC1CC(N)C[CH-]C1=O, 191
[CH2]C(=O)OC1CC(N)CCC1=O: [CH2-]C(=O)OC1CC(N)CCC1=O, 193
[CH2]C(=O)OCC#CCC(F)(F)F: [CH2-]C(=O)OCC#CCC(F)(F)F, 195